# Calculated electron affinities of radicals (isolated molecules, 298.15 K, ±0.02 eV)

radical	anion	electron affinity (eV)
[C]#C[SiH2]C	[C-]#C[SiH2]C	3.315
O=C[C](C(=O)O)C(=O)O	O=C[C-](C(=O)O)C(=O)O	4.321
[O]C(=O)C(C=O)C(=O)O	O=CC(C(=O)[O-])C(=O)O	4.992